# Geometry of COOCC(=O)NCC(F)(F)F, C5H8F3NO3 (calculated, gas phase, Å, at the energy minimum)

Rotational constants (GHz): 1.808, 0.424, 0.385

20
COOCC(=O)NCC(F)(F)F
O -1.1171 -0.5943 -1.4030
H -3.7109 -1.8065 0.0654
F 3.2642 -1.1128 0.5127
O 0.1198 2.3324 0.2416
F 3.4354 0.9718 0.0052
H -0.5243 1.1485 -2.1713
H 0.5205 -0.7816 0.0717
H 1.4994 -0.3306 2.2850
F 3.9530 0.3023 1.9896
C -0.9446 0.7961 -1.2290
C 3.0943 0.1324 0.9803
H 1.5860 1.3781 1.7975
H -1.8960 1.2964 -1.0533
H -3.6593 -0.6277 -1.2719
N 0.7325 0.1461 0.3956
O -1.8997 -1.0433 -0.2580
C 1.6766 0.3503 1.4541
H -3.0017 -2.2728 -1.5040
C -3.1418 -1.4597 -0.7942
C 0.0139 1.1750 -0.1141